## Calculated tautomers (gas phase, 298.15 K, ±0.3 kcal/mol)

tautomer A: tautomer B; ΔH (A to B) (kcal/mol); ΔG (A to B) (kcal/mol)
C=CCNC(N)=O: C=CCN=C(N)O; 14.3; 15.0
C=CCNC(N)=O: C=CCNC(=N)O; 14.8; 15.2